Computed positions (Å) and forces (eV/Å, ±0.009), a distorted molecule. Atoms in the order of the SMILES, hydrogens last

C#CC/C=C/C(=O)OCCC=C:

Energy above the relaxed shape: 1.282 eV

atom x y z Fx Fy Fz
C1 -0.980 -3.320 -3.831 -0.143 -0.827 0.526
C2 -0.711 -2.151 -3.943 -0.661 -2.453 0.380
C3 -0.459 -0.793 -4.111 2.521 1.804 -1.561
C4 -0.335 0.023 -2.894 -0.431 -0.706 1.420
C5 -0.545 -0.487 -1.668 0.509 2.121 -0.396
C6 -0.449 0.438 -0.504 0.469 0.169 -0.681
O7 -0.193 1.618 -0.555 -0.060 0.341 -0.289
O8 -0.624 -0.210 0.623 -0.112 0.037 2.235
C9 -0.482 0.619 1.880 -2.557 -6.594 1.424
C10 0.897 0.636 2.339 0.784 5.697 -1.542
C11 1.045 1.576 3.550 -0.134 -2.806 -0.601
C12 1.413 1.038 4.708 -0.344 3.535 1.792
H13 -1.210 -4.347 -3.578 0.174 0.686 -0.367
H14 -1.200 -0.372 -4.747 -0.742 0.516 -0.625
H15 0.507 -0.698 -4.714 -1.014 0.047 0.631
H16 -0.111 1.068 -2.977 0.046 0.348 -0.136
H17 -0.730 -1.500 -1.481 -0.342 -1.213 0.146
H18 -1.002 1.469 1.763 -1.011 3.368 -0.673
H19 -1.174 0.006 2.660 1.530 1.090 -1.769
H20 1.402 -0.241 2.431 0.822 -2.657 0.616
H21 1.365 1.166 1.459 0.268 -0.417 0.801
H22 0.705 2.581 3.525 -0.117 0.680 -0.362
H23 1.714 0.056 4.890 0.351 -1.380 0.007
H24 1.411 1.773 5.581 0.197 -1.386 -0.977

Bond to hydrogen, length, relaxed length, force on H away from its neighbour:
C1–H13 1.082 1.062 -0.774
C3–H14 1.063 1.093 1.095
C3–H15 1.143 1.092 -1.186
C4–H16 1.072 1.084 0.359
C5–H17 1.047 1.080 1.261
C9–H18 1.003 1.089 3.456
C9–H19 1.210 1.085 -2.568
C10–H20 1.016 1.091 2.757
C10–H21 1.129 1.091 -0.709
C11–H22 1.061 1.085 0.690
C12–H23 1.043 1.082 1.402
C12–H24 1.141 1.080 -1.640